Car of single atoms of H and O, H12O13, calculated:

Start (Å):
O (-3.52, -0.09, -0.03); O (-1.35, 0.05, -0.01); H (-0.41, 0.02, -0.03); O (0.69, 0.10, -0.02); H (1.73, 0.06, -0.03); O (2.69, -0.09, 0.09); H (3.46, 0.23, -0.01); O (3.40, 1.10, 0.08); H (2.64, 1.43, -0.02); O (1.67, 1.54, 0.06); H (1.32, 2.48, 0.03); O (0.42, 2.72, 0.11); H (-0.55, 2.83, 0.07); O (-1.40, 2.55, -0.00); H (-1.92, 1.70, 0.01); O (-2.77, 1.30, -0.04); H (-3.44, 0.95, -0.07); O (-1.10, -1.08, -0.06); H (-2.98, -1.08, 0.07); O (-2.57, -1.85, 0.00); H (-1.59, -1.87, -0.10); O (3.01, -1.05, 0.01); H (1.05, -1.00, 0.03); O (1.58, -1.82, 0.02); H (2.52, -1.92, -0.04)

Relaxed: 2 HO2, 5 H2O and 2 O2
Energy released: 67.2 eV, ±2%

Relaxed positions (Å):
O (-3.07, -0.21, -0.18); O (-1.35, -2.03, 1.73); H (-1.12, 0.28, 0.01); O (-0.27, 0.54, -0.37); H (0.13, 1.17, 0.24); O (4.58, 0.20, 0.44); H (4.92, 2.43, 1.05); O (4.41, 3.24, 1.04); H (4.30, 3.49, 1.96); O (1.42, 2.24, 1.08); H (2.92, 2.93, 0.29); O (2.03, 2.64, -0.03); H (-1.66, 2.09, -2.87); O (-1.67, 1.17, -2.59); H (-0.98, 1.08, -1.91); O (-3.68, 0.08, -1.32); H (-2.98, 0.55, -1.87); O (-1.04, -2.85, 0.89); H (-4.15, -1.60, 0.79); O (-4.49, -2.35, 1.28); H (-5.32, -2.57, 0.86); O (4.95, -0.91, 0.15); H (1.15, -0.80, -0.29); O (1.94, -1.34, -0.14); H (1.61, -2.24, -0.14)

House of single atoms of Be and O, Be8O8:

Start (Å):
O -3.76 0.00 -0.02
Be -2.04 0.02 0.02
O -0.21 -0.00 -0.02
Be 1.53 0.07 0.04
O 3.29 0.07 0.08
Be 3.73 1.23 -0.01
O 3.59 2.91 -0.11
Be 3.71 4.74 -0.01
O 2.61 6.06 -0.04
Be 1.27 7.20 -0.02
O 0.17 8.47 0.04
Be -1.06 7.59 -0.04
O -2.33 6.31 0.06
Be -3.40 5.25 0.01
O -3.73 3.42 -0.01
Be -3.70 1.82 -0.03

Relaxed: Be8O8
Energy released: 17.0 eV, ±2%

Spring of single atoms of B, B24:

Start (Å):
B 1.79 1.34 0.37
B 0.68 2.12 0.62
B -0.87 2.22 0.88
B -1.98 1.16 1.22
B -2.31 -0.17 1.55
B -1.63 -1.36 1.93
B -0.31 -2.28 2.12
B 1.03 -2.07 2.46
B 1.98 -0.99 2.77
B 2.18 0.37 3.00
B 1.44 1.70 3.27
B 0.36 2.17 3.65
B -1.09 1.83 3.96
B -2.06 0.94 4.22
B -2.11 -0.54 4.46
B -1.38 -1.76 4.88
B 0.07 -2.32 5.17
B 1.44 -1.83 5.48
B 2.14 -0.73 5.81
B 2.13 0.76 6.10
B 1.14 1.93 6.37
B -0.16 2.30 6.64
B -1.60 1.71 7.01
B -2.29 0.47 7.29

Relaxed: B24
Energy released: 736 kcal/mol, ±2%

Relaxed positions (Å):
B 2.05 0.77 2.07
B 0.83 1.74 2.01
B -0.71 2.00 2.32
B -2.17 1.40 2.55
B -2.76 -0.07 2.64
B -2.25 -1.58 2.94
B -0.71 -2.08 2.99
B 0.84 -1.85 3.06
B 2.09 -0.80 3.06
B 2.98 0.52 3.37
B 1.89 1.79 3.43
B 0.33 2.35 3.67
B -1.30 1.99 3.94
B -2.46 0.81 4.17
B -2.90 -0.80 4.23
B -1.53 -1.61 4.54
B 0.05 -2.03 4.55
B 1.56 -1.57 4.62
B 2.73 -0.46 4.66
B 2.54 1.13 4.96
B 1.37 2.19 5.05
B -0.20 2.12 5.28
B -1.49 1.22 5.59
B -2.18 -0.18 5.54

Stick-man of single atoms of N, N18:

Start (Å):
N (0.68, 1.21, -0.01); N (-0.64, 1.13, -0.06); N (-1.41, 0.01, 0.01); N (-0.67, -1.11, -0.08); N (0.74, -1.19, -0.01); N (0.05, -2.56, -0.05); N (-0.01, -3.86, -0.03); N (0.01, -5.29, -0.12); N (-3.15, -1.75, 0.03); N (-1.91, -1.99, 0.01); N (1.79, -2.10, 0.14); N (3.04, -1.80, -0.02); N (-2.13, -8.64, 0.01); N (-1.47, -7.67, -0.06); N (-0.95, -6.67, 0.01); N (0.99, -6.67, -0.01); N (1.50, -7.68, -0.07); N (2.12, -8.76, 0.10)

Relaxed: 2 N6 and 3 N2
Energy released: 729 kcal/mol, ±2%

Relaxed positions (Å):
N 1.41 1.85 0.43
N 0.64 1.07 0.53
N -1.97 -0.93 0.34
N -1.05 -1.53 0.10
N 0.06 -2.06 -0.14
N -0.17 -3.45 -0.43
N 0.93 -3.98 -0.68
N 1.84 -4.60 -0.93
N -5.02 -3.34 0.38
N -4.02 -3.40 0.82
N 3.21 -2.00 0.87
N 3.44 -1.00 1.25
N -2.64 -6.01 -0.49
N -1.58 -6.34 -0.28
N -0.42 -6.61 0.07
N 0.20 -7.37 -1.00
N 1.35 -7.68 -0.63
N 2.40 -8.03 -0.43

Heated to 2200 K, 1.5 ps at each temperature: 9 N2